# Conformers (computed, isolated molecules, atoms numbered as in the SMILES, hydrogens last, from a machine-learned potential, ±0.4 kJ/mol)

## COCCC#N

conformer: shape | ΔE (kJ/mol)
1: C1-O2-C3-C4 180°; O2-C3-C4-C5 180° | 0.0
2: C1-O2-C3-C4 -175°; O2-C3-C4-C5 67° | 2.3
3: C1-O2-C3-C4 80°; O2-C3-C4-C5 179° | 5.7
4: C1-O2-C3-C4 -78°; O2-C3-C4-C5 78° | 7.2
5: C1-O2-C3-C4 -71°; O2-C3-C4-C5 -58° | 8.0

## COCCC(N)=O

1: C1-O2-C3-C4 180°; O2-C3-C4-C5 -71°; C3-C4-C5-N6 38°; C4-C5-N6-H15 4°; hydrogen bond N6-H···O2 2.06 Å | 0.0
2: C1-O2-C3-C4 -78°; O2-C3-C4-C5 -66°; C3-C4-C5-N6 35°; C4-C5-N6-H15 -179°; hydrogen bond N6-H···O2 2.03 Å | 4.6
3: C1-O2-C3-C4 -180°; O2-C3-C4-C5 180°; C3-C4-C5-N6 -180°; C4-C5-N6-H15 -2° | 7.9
4: C1-O2-C3-C4 77°; O2-C3-C4-C5 178°; C3-C4-C5-N6 -164°; C4-C5-N6-H15 -178° | 14.7

## COCCCC(C)=O

1: C1-O2-C3-C4 -179°; O2-C3-C4-C5 58°; C3-C4-C5-C6 69°; C4-C5-C6-C7 -169° | 0.0
2: C1-O2-C3-C4 -80°; O2-C3-C4-C5 -54°; C3-C4-C5-C6 76°; C4-C5-C6-C7 -135° | 1.4
3: C1-O2-C3-C4 179°; O2-C3-C4-C5 60°; C3-C4-C5-C6 178°; C4-C5-C6-C7 174° | 2.1
4: C1-O2-C3-C4 168°; O2-C3-C4-C5 -71°; C3-C4-C5-C6 60°; C4-C5-C6-C7 60° | 4.6
5: C1-O2-C3-C4 177°; O2-C3-C4-C5 176°; C3-C4-C5-C6 72°; C4-C5-C6-C7 -178° | 5.9

## COCCCC(C)C

1: C1-O2-C3-C4 180°; O2-C3-C4-C5 -64°; C3-C4-C5-C6 176°; C4-C5-C6-C7 -174° | 0.0
2: C1-O2-C3-C4 -180°; O2-C3-C4-C5 -57°; C3-C4-C5-C6 -58°; C4-C5-C6-C7 -58° | 0.6
3: C1-O2-C3-C4 180°; O2-C3-C4-C5 -180°; C3-C4-C5-C6 -176°; C4-C5-C6-C7 -63° | 0.8
4: C1-O2-C3-C4 180°; O2-C3-C4-C5 -175°; C3-C4-C5-C6 -60°; C4-C5-C6-C7 -58° | 2.5
5: C1-O2-C3-C4 180°; O2-C3-C4-C5 -64°; C3-C4-C5-C6 -179°; C4-C5-C6-C7 63° | 3.4